## Bond strengths (computed, isolated molecules, 298.15 K, from a machine-learned potential, ±0.5 kcal/mol)

### FC1CCCC(F)C1

bond: radicals formed; bond dissociation enthalpy (kcal/mol)
- C-F: fluorine atom ([F]) + FC1C[CH]CCC1; 114.7
- C-H: F[C]1CCCC(F)C1 + hydrogen atom ([H]); 98.6
- C-H: FC1[CH]CCC(F)C1 + hydrogen atom ([H]); 100.3
- C-H: FC1C[CH]CC(F)C1 + hydrogen atom ([H]); 99.6
- C-H: FC1[CH]C(F)CCC1 + hydrogen atom ([H]); 101.5

### C1CNC2CCCC2C1

- C-H: [CH]1CNC2CCCC2C1 + hydrogen atom ([H]); 100.0
- C-H: [CH]1CCC2CCCC2N1 + hydrogen atom ([H]); 92.8
- N-H: C1C[N]C2CCCC2C1 + hydrogen atom ([H]); 95.1
- C-H: C1CN[C]2CCCC2C1 + hydrogen atom ([H]); 90.5
- C-H: [CH]1CCC2CCCNC12 + hydrogen atom ([H]); 98.3
- C-H: [CH]1CC2CCCNC2C1 + hydrogen atom ([H]); 97.2
- C-H: [CH]1CCC2NCCCC12 + hydrogen atom ([H]); 96.8
- C-H: C1CNC2CCC[C]2C1 + hydrogen atom ([H]); 96.4
- C-H: [CH]1CCNC2CCCC12 + hydrogen atom ([H]); 98.3

### NCCC=NCC1CC1

- C-N: amino radical ([NH2]) + [CH2]CC=NCC1CC1; 87.2
- C-C: [CH2]N + [CH2]C=NCC1CC1; 73.0
- C-C: [CH2]CN + [CH]=NCC1CC1; 91.8
- C-N: [N]=CCCN + [CH2]C1CC1; 73.1
- C-C: [CH2]N=CCCN + [CH]1CC1; 87.8
- N-H: [NH]CCC=NCC1CC1 + hydrogen atom ([H]); 101.5
- C-H: N[CH]CC=NCC1CC1 + hydrogen atom ([H]); 91.9
- C-H: NC[CH]C=NCC1CC1 + hydrogen atom ([H]); 89.8
- C-H: NCC[C]=NCC1CC1 + hydrogen atom ([H]); 96.9
- C-H: NCCC=N[CH]C1CC1 + hydrogen atom ([H]); 85.7
- C-H: NCCC=NC[C]1CC1 + hydrogen atom ([H]); 107.4
- C-H: NCCC=NCC1[CH]C1 + hydrogen atom ([H]); 108.8

### OCc1csc(F)n1

- C-O: hydroxyl radical ([OH]) + [CH2]c1csc(F)n1; 81.6
- C-C: [CH2]O + Fc1n[c]cs1; 103.6
- C-F: OCc1cs[c]n1 + fluorine atom ([F]); 123.2
- O-H: [O]Cc1csc(F)n1 + hydrogen atom ([H]); 105.5
- C-H: O[CH]c1csc(F)n1 + hydrogen atom ([H]); 81.3
- C-H: OCc1[c]sc(F)n1 + hydrogen atom ([H]); 119.0

### CC(C#N)C(F)F

- C-C: methyl radical ([CH3]) + N#C[CH]C(F)F; 85.4
- C-C: C[CH]C(F)F + [C]#N; 117.2
- C-C: C[CH]C#N + F[CH]F; 83.9
- C-F: CC(C#N)[CH]F + fluorine atom ([F]); 120.6
- C-H: [CH2]C(C#N)C(F)F + hydrogen atom ([H]); 103.3
- C-H: C[C](C#N)C(F)F + hydrogen atom ([H]); 92.0
- C-H: CC(C#N)[C](F)F + hydrogen atom ([H]); 102.6

### CC1CC1S(C)(=O)=O

- C-C: methyl radical ([CH3]) + CS(=O)(=O)C1[CH]C1; 100.1
- C-S: CC1[CH]C1 + C[S](=O)=O; 82.7
- C-S: CC1CC1[S](=O)=O + methyl radical ([CH3]); 72.7
- C-H: [CH2]C1CC1S(C)(=O)=O + hydrogen atom ([H]); 99.2
- C-H: C[C]1CC1S(C)(=O)=O + hydrogen atom ([H]); 106.1
- C-H: CC1[CH]C1S(C)(=O)=O + hydrogen atom ([H]); 109.5
- C-H: CC1C[C]1S(C)(=O)=O + hydrogen atom ([H]); 109.1
- C-H: [CH2]S(=O)(=O)C1CC1C + hydrogen atom ([H]); 104.4

### NC(=O)c1ncno1

- C-N: amino radical ([NH2]) + O=[C]c1ncno1; 105.0
- C-C: N[C]=O + [c]1ncno1; 105.5
- N-H: [NH]C(=O)c1ncno1 + hydrogen atom ([H]); 117.0
- C-H: NC(=O)c1n[c]no1 + hydrogen atom ([H]); 119.6

### C#CC1CCC(O)C1

- C-C: [C]#C + OC1C[CH]CC1; 122.1
- C-O: C#CC1C[CH]CC1 + hydroxyl radical ([OH]); 93.1
- C-H: [C]#CC1CCC(O)C1 + hydrogen atom ([H]); 133.1
- C-H: C#C[C]1CCC(O)C1 + hydrogen atom ([H]); 85.2
- C-H: C#CC1[CH]CC(O)C1 + hydrogen atom ([H]); 97.8
- C-H: C#CC1C[CH]C(O)C1 + hydrogen atom ([H]); 97.0
- C-H: C#CC1CC[C](O)C1 + hydrogen atom ([H]); 94.0
- O-H: C#CC1CCC([O])C1 + hydrogen atom ([H]); 105.3
- C-H: C#CC1[CH]C(O)CC1 + hydrogen atom ([H]); 98.7